Calculated vibrations of C[C@@H]1CCCC[C@@H]1O, C7H14O (isolated molecules, harmonic)

Vibrational wavenumbers, cm⁻¹: 134, 182, 231, 261, 286, 310, 321, 394, 415, 489, 565, 654, 772, 821, 863, 877, 902, 970, 984, 1002, 1013, 1052, 1098, 1108, 1121, 1145, 1181, 1243, 1254, 1280, 1299, 1338, 1352, 1365, 1376, 1390, 1395, 1406, 1417, 1434, 1481, 1488, 1494, 1502, 1506, 1518, 2988, 3007, 3015, 3023, 3029, 3034, 3043, 3071, 3077, 3087, 3093, 3095, 3109, 3848
Zero-point energy: 127.5 kcal/mol
Entropy at 298.15 K (vibrations below 60 cm^-1 counted as 60): 362.3 J/(mol K)
Rotational constants (GHz): 2.792, 1.957, 1.420